Reaction energies (calculated, isolated molecules, 298.15 K, from a machine-learned potential, ±1 kcal/mol)

reaction	heat of reaction (kcal/mol)
O=C1CCC(C(F)(F)F)CC1c1ccccc1 + nitric acid (O[N+](=O)[O-]) → O=C1CCC(C(F)(F)F)CC1c1ccc([N+](=O)[O-])cc1 + water (O)	-30.5
O=C1CCC(C(F)(F)F)CC1c1ccccc1 + hydroxylamine (NO) → ON=C1CCC(C(F)(F)F)CC1c1ccccc1 + water (O)	-11.9